Bond dissociation enthalpy by substituent (computed, gas phase, 298.15 K, machine-learned potential, ±2 kJ/mol):

| substituent | molecule | product | bond dissociation enthalpy (kJ/mol) |
| --- | --- | --- | --- |
| methylsulfonyl | CS(=O)(=O)CC(CO)c1ccncc1 | CS(=O)(=O)C[C](CO)c1ccncc1 + [H] | 362 |
| nitro | O=[N+]([O-])CC(CO)c1ccncc1 | O=[N+]([O-])C[C](CO)c1ccncc1 + [H] | 365 |
| chloromethyl | OCC(CCCl)c1ccncc1 | OC[C](CCCl)c1ccncc1 + [H] | 371 |
| hydroxy | OCC(CO)c1ccncc1 | OC[C](CO)c1ccncc1 + [H] | 378 |
| carboxymethyl | O=C(O)CCC(CO)c1ccncc1 | O=C(O)CC[C](CO)c1ccncc1 + [H] | 383 |